**Electron affinities of radicals, computed (gas phase, 298.15 K, ±0.5 kcal/mol)**

radical: anion | electron affinity (kcal/mol)
COC(=O)[CH]OB(O)O: COC(=O)[CH-]OB(O)O | 44.3
COC(=O)COB([O])O: COC(=O)COB([O-])O | 80.5
COCCOB([O])O: COCCOB([O-])O | 76.4
C[Si](C)(C)COB([O])O: C[Si](C)(C)COB([O-])O | 77.1